A relaxed molecule, calculated positions (bohr). Atoms in the order of the SMILES, hydrogens last

CC[N+](C)(C)[O-]:

atom x y z
C1 1.721 -1.028 -3.244
C2 -0.161 0.601 -1.849
N3 -0.708 -0.383 0.759
C4 1.592 -0.264 2.360
C5 -2.698 1.219 1.904
O6 -1.550 -2.818 0.640
H7 1.144 -2.992 -3.085
H8 3.632 -0.813 -2.514
H9 1.742 -0.480 -5.225
H10 -1.986 0.554 -2.795
H11 0.470 2.558 -1.679
H12 1.041 -0.890 4.231
H13 2.347 1.652 2.410
H14 2.951 -1.579 1.580
H15 -3.093 0.447 3.760
H16 -2.076 3.181 2.030
H17 -4.361 1.043 0.720